# Bond dissociation enthalpy by substituent, computed (isolated molecules, 298.15 K, from a machine-learned potential, ±2 kJ/mol)

substituent     molecule                 product                          bond dissociation enthalpy (kJ/mol)
formyl          CC(=O)OC(C=O)CP(C)C      CC(=O)O[CH]C=O + [CH2]P(C)C      313
H               CC(=O)OCCP(C)C           [CH2]OC(C)=O + [CH2]P(C)C        353
carboxymethyl   CC(=O)OC(CC(=O)O)CP(C)C  CC(=O)O[CH]CC(=O)O + [CH2]P(C)C  358
2-hydroxyethyl  CC(=O)OC(CCO)CP(C)C      CC(=O)O[CH]CCO + [CH2]P(C)C      363
fluoro          CC(=O)OC(F)CP(C)C        CC(=O)O[CH]F + [CH2]P(C)C        377

substituent      molecule                     product                               bond dissociation enthalpy (kJ/mol)
trifluoromethyl  O=C(Cc1ccncc1)SCC(F)(F)F     O=C([CH]c1ccncc1)SCC(F)(F)F + [H]     356
carboxy          O=C(O)CSC(=O)Cc1ccncc1       O=C(O)CSC(=O)[CH]c1ccncc1 + [H]       356
H                CSC(=O)Cc1ccncc1             CSC(=O)[CH]c1ccncc1 + [H]             356
amino            NCSC(=O)Cc1ccncc1            NCSC(=O)[CH]c1ccncc1 + [H]            357
4-methylphenyl   Cc1ccc(CSC(=O)Cc2ccncc2)cc1  Cc1ccc(CSC(=O)[CH]c2ccncc2)cc1 + [H]  360

substituent    molecule                        product                                 bond dissociation enthalpy (kJ/mol)
methylthio     CSC(NC(C)=O)NC(=O)c1ccccc1      CSC(NC(C)=O)NC(=O)c1c[c]ccc1 + [H]      472
dimethylamino  CC(=O)NC(NC(=O)c1ccccc1)N(C)C   CC(=O)NC(NC(=O)c1c[c]ccc1)N(C)C + [H]   472
acetyl         CC(=O)NC(NC(=O)c1ccccc1)C(C)=O  CC(=O)NC(NC(=O)c1c[c]ccc1)C(C)=O + [H]  472
chloro         CC(=O)NC(Cl)NC(=O)c1ccccc1      CC(=O)NC(Cl)NC(=O)c1c[c]ccc1 + [H]      473
carboxy        CC(=O)NC(NC(=O)c1ccccc1)C(=O)O  CC(=O)NC(NC(=O)c1c[c]ccc1)C(=O)O + [H]  473